**Calculated bonds broken and formed (gas phase, 298.15 K, bond dissociation enthalpies in kJ/mol, ±2 kJ/mol)**

CC(=O)n1ccc(O)c1 + C (methane) → CO (methanol) + CC(=O)n1cccc1
Broken: O-C in CC(=O)n1ccc(O)c1 475.8, C-H in C (methane) 438.0
Formed: O-C in CO (methanol) 384.1, C-H in CC(=O)n1cccc1 498.7
ΔH = 913.8 - 882.8 = 31.0 kJ/mol